Calculated electron affinities of radicals (isolated molecules, 298.15 K, ±0.6 kcal/mol)

{"radical": "CC(=O)Oc1cccc(NCC[NH])c1", "anion": "CC(=O)Oc1cccc(NCC[NH-])c1", "electron_affinity_kcal_per_mol": 34.1}
{"radical": "[CH2]C(=O)NC1CC1", "anion": "[CH2-]C(=O)NC1CC1", "electron_affinity_kcal_per_mol": 37.1}
{"radical": "CC(=O)Oc1cccc([N]CCN)c1", "anion": "CC(=O)Oc1cccc([N-]CCN)c1", "electron_affinity_kcal_per_mol": 46.5}
{"radical": "[CH2]C(=O)Oc1cccc(NCCN)c1", "anion": "[CH2-]C(=O)Oc1cccc(NCCN)c1", "electron_affinity_kcal_per_mol": 48.3}
{"radical": "CC(=O)[N]C1CC1", "anion": "CC(=O)[N-]C1CC1", "electron_affinity_kcal_per_mol": 55.6}
{"radical": "CC(=O)C(c1nc(N)c(Cl)c(Br)c1NC(=O)[CH]CO)[N+](=O)[O-]", "anion": "CC(=O)C(c1nc(N)c(Cl)c(Br)c1NC(=O)[CH-]CO)[N+](=O)[O-]", "electron_affinity_kcal_per_mol": 61.4}
{"radical": "CC(=O)C(c1nc([NH])c(Cl)c(Br)c1NC(=O)CCO)[N+](=O)[O-]", "anion": "CC(=O)C(c1nc([NH-])c(Cl)c(Br)c1NC(=O)CCO)[N+](=O)[O-]", "electron_affinity_kcal_per_mol": 73.1}
{"radical": "[CH2]C(=O)C(c1nc(N)c(Cl)c(Br)c1NC(=O)CCO)[N+](=O)[O-]", "anion": "[CH2-]C(=O)C(c1nc(N)c(Cl)c(Br)c1NC(=O)CCO)[N+](=O)[O-]", "electron_affinity_kcal_per_mol": 74.8}
{"radical": "N#C[CH]BCCl", "anion": "N#C[CH-]BCCl", "electron_affinity_kcal_per_mol": 75.3}
{"radical": "CC(=O)C(c1nc(N)c(Cl)c(Br)c1[N]C(=O)CCO)[N+](=O)[O-]", "anion": "CC(=O)C(c1nc(N)c(Cl)c(Br)c1[N-]C(=O)CCO)[N+](=O)[O-]", "electron_affinity_kcal_per_mol": 86.2}